# Calculated geometry (isolated molecules, Å, at the energy minimum)

## NC[C@H]1N[C@H]1c1ccc(C(F)(F)F)cc1, C10H11F3N2

26
NC[C@H]1N[C@H]1c1ccc(C(F)(F)F)cc1
H -0.138 -1.333 2.957
H -1.156 -1.945 0.791
C -0.302 -1.280 0.817
H -0.733 -2.179 -1.731
C -1.541 1.212 -1.923
H 0.025 -1.148 -3.655
C 0.212 -0.769 -0.377
C 1.890 0.424 0.885
C -0.441 -1.138 -1.661
F 1.065 0.474 4.330
C 0.267 -0.940 2.035
H 1.712 0.464 -1.262
C 1.363 -0.082 2.066
F 2.765 -0.745 3.836
H -0.612 1.604 -1.498
C -1.299 -0.183 -2.419
H -2.133 -0.624 -2.952
H -2.944 2.134 -0.753
N -2.667 1.192 -0.991
H -1.805 1.848 -2.768
C 1.989 0.253 3.385
F 2.758 1.344 3.319
N 0.055 -0.495 -2.884
H -2.385 0.745 -0.128
H 2.743 1.086 0.915
C 1.313 0.080 -0.334

Rotational constants (GHz): 1.359, 0.282, 0.272

## NC[C@H]1N[C@H]1c1ccc(F)cc1, C9H11FN2

23
NC[C@H]1N[C@H]1c1ccc(F)cc1
H 2.135 1.265 0.298
C -1.524 0.211 -2.619
H -0.328 -1.437 1.280
H -1.813 2.300 -2.274
H -1.247 0.730 1.751
N 2.149 -0.866 0.779
H 1.782 0.397 2.534
H -1.073 -1.865 -2.828
C 0.014 -0.825 2.120
C -0.256 1.454 -1.033
F -2.488 0.165 -3.556
H 0.726 -1.777 -1.084
C -1.254 1.418 -1.999
H -0.029 2.390 -0.539
H -1.771 -0.248 2.934
C 1.298 -0.152 1.735
H 3.127 -0.702 0.981
C 1.505 0.386 0.361
C 0.458 0.304 -0.693
C 0.163 -0.892 -1.343
N -0.944 0.190 2.552
H 0.204 -1.498 2.957
C -0.834 -0.947 -2.312

Rotational constants (GHz): 1.836, 0.540, 0.504